## Enthalpies of homolysis of OC(c1ncco1)C1NCCCC1Sc1cnc2cnncc2n1, computed (gas phase, 298.15 K, some bonds left out, machine-learned potential, ±0.8 kcal/mol)

| bond | radicals formed | enthalpy of homolysis (kcal/mol) |
| --- | --- | --- |
| C-H | OC(c1nc[c]o1)C1NCCCC1Sc1cnc2cnncc2n1 + hydrogen atom, [H] | 121.7 |
| C-H | OC(c1n[c]co1)C1NCCCC1Sc1cnc2cnncc2n1 + hydrogen atom, [H] | 119.4 |
| O-H | [O]C(c1ncco1)C1NCCCC1Sc1cnc2cnncc2n1 + hydrogen atom, [H] | 110.2 |
| C-H | OC(c1ncco1)C1NCCCC1Sc1cnc2[c]nncc2n1 + hydrogen atom, [H] | 108.7 |
| C-H | OC(c1ncco1)C1NCCCC1Sc1cnc2cnn[c]c2n1 + hydrogen atom, [H] | 108.4 |
| C-C | O[CH]C1NCCCC1Sc1cnc2cnncc2n1 + [c]1ncco1 | 108.3 |
| C-H | OC(c1ncco1)C1NCCCC1Sc1[c]nc2cnncc2n1 + hydrogen atom, [H] | 106.9 |
| C-H | OC(c1ncco1)C1NC[CH]CC1Sc1cnc2cnncc2n1 + hydrogen atom, [H] | 99.6 |
| C-H | OC(c1ncco1)C1NCC[CH]C1Sc1cnc2cnncc2n1 + hydrogen atom, [H] | 97.7 |
| N-H | OC(c1ncco1)C1[N]CCCC1Sc1cnc2cnncc2n1 + hydrogen atom, [H] | 97.5 |
| C-H | OC(c1ncco1)C1NCCC[C]1Sc1cnc2cnncc2n1 + hydrogen atom, [H] | 95.4 |
| C-H | OC([C]1NCCCC1Sc1cnc2cnncc2n1)c1ncco1 + hydrogen atom, [H] | 91.0 |
| C-S | OC(c1ncco1)C1NCCCC1[S] + [c]1cnc2cnncc2n1 | 87.0 |
| C-O | hydroxyl radical, [OH] + [CH](c1ncco1)C1NCCCC1Sc1cnc2cnncc2n1 | 85.0 |
| C-H | O[C](c1ncco1)C1NCCCC1Sc1cnc2cnncc2n1 + hydrogen atom, [H] | 83.3 |
| C-S | OC(c1ncco1)C1[CH]CCCN1 + [S]c1cnc2cnncc2n1 | 78.4 |
| C-C | O[CH]c1ncco1 + [CH]1NCCCC1Sc1cnc2cnncc2n1 | 70.3 |